Distorted molecules: calculated positions (Å) and forces (eV/Å, ±0.009); atoms in the order of the SMILES, hydrogens last

**COC(=O)C[C@@](N)(O)Br**

Energy above the relaxed shape: 0.31 eV

atom x y z Fx Fy Fz
C1 -1.50 -2.25 -0.62 0.02 0.38 -1.65
O2 -0.71 -1.04 -0.67 -0.30 -0.67 0.01
C3 0.41 -1.15 0.07 -0.38 4.39 -1.74
O4 0.76 -2.09 0.62 1.16 -3.93 2.08
C5 1.18 0.16 0.05 0.36 0.58 0.38
C6 0.32 1.43 0.22 1.34 -0.11 0.65
N7 1.15 2.57 0.36 0.19 -0.44 0.35
O8 -0.55 1.68 -0.76 -1.78 -2.02 -0.77
Br9 -0.75 1.06 1.98 -0.09 0.06 0.14
H10 -0.95 -3.08 -1.09 -0.20 0.41 0.25
H11 -2.37 -1.97 -1.22 0.03 -0.36 0.22
H12 -1.76 -2.48 0.38 -0.22 -0.17 0.85
H13 1.66 0.30 -0.94 0.04 -0.24 0.55
H14 1.94 0.14 0.89 -0.68 -0.08 -1.08
H15 0.59 3.39 0.41 -0.16 0.33 0.00
H16 1.77 2.53 1.18 -0.47 -0.15 -0.45
H17 -1.07 0.80 -0.90 1.16 2.04 0.21

**O=C(O)C1=C[C@@H](c2ccncc2)C1**

Energy above the relaxed shape: 1.73 eV

atom x y z Fx Fy Fz
O1 1.86 3.37 -1.72 -0.30 2.52 -2.24
C2 1.99 2.75 -0.75 1.71 -2.13 3.10
O3 2.76 3.15 0.40 -2.62 -4.32 -0.92
C4 1.51 1.37 -0.66 -0.80 -2.71 2.42
C5 1.57 0.38 0.32 1.39 2.63 0.65
C6 0.73 -0.61 -0.40 -0.73 1.02 -0.99
C7 -0.61 -0.98 0.15 0.35 -5.21 -0.48
C8 -1.47 -0.18 0.89 2.87 1.23 -1.02
C9 -2.58 -0.60 1.43 -2.61 -5.57 -0.74
N10 -3.04 -1.98 1.25 0.46 2.74 1.27
C11 -2.22 -2.81 0.65 2.60 4.03 -1.53
C12 -0.98 -2.40 -0.01 -2.38 3.94 2.84
C13 0.59 0.48 -1.51 2.64 0.78 0.14
H14 3.02 3.99 0.22 1.29 3.92 -0.78
H15 2.11 0.43 1.33 -0.89 -0.39 -1.50
H16 1.29 -1.43 -0.83 -0.08 -0.54 0.41
H17 -1.17 0.81 1.10 0.35 1.13 0.02
H18 -3.20 0.06 1.95 -1.22 0.64 0.96
H19 -2.52 -3.76 0.48 -1.16 -3.00 -0.07
H20 -0.38 -3.12 -0.45 1.17 -1.00 -0.92
H21 1.02 0.25 -2.47 0.35 -0.46 -0.54
H22 -0.34 0.87 -1.70 -2.38 0.75 -0.07

**CC(C)(C)[C@@H]1N[C@@H]1Cl**

Energy above the relaxed shape: 0.23 eV

atom x y z Fx Fy Fz
C1 0.42 1.19 1.02 -0.01 1.50 -0.47
C2 0.38 0.26 -0.19 -0.13 0.16 0.03
C3 1.63 -0.64 -0.19 -1.26 0.40 -2.60
C4 0.33 1.11 -1.46 0.86 0.82 0.14
C5 -0.85 -0.61 -0.23 0.03 -0.66 -0.15
N6 -2.05 -0.24 0.53 0.58 0.67 0.29
C7 -1.36 -1.45 0.86 -1.21 -1.30 -0.25
Cl8 -0.69 -1.57 2.47 0.14 -0.14 0.15
H9 -0.47 1.86 1.09 0.57 -0.60 -0.28
H10 0.47 0.66 1.94 0.18 -0.36 0.58
H11 1.32 1.86 0.93 -0.57 -0.55 0.11
H12 1.62 -1.33 -1.06 -0.11 0.37 0.60
H13 1.66 -1.20 0.68 0.24 -1.07 1.75
H14 2.48 -0.03 -0.32 1.00 0.52 0.14
H15 -0.58 1.73 -1.47 0.22 -0.05 0.04
H16 0.31 0.48 -2.34 0.11 -0.06 -0.25
H17 1.23 1.80 -1.52 -0.99 -0.72 -0.01
H18 -1.02 -1.09 -1.21 0.08 0.29 0.22
H19 -2.91 -0.37 0.05 -0.57 -0.27 -0.35
H20 -1.89 -2.41 0.60 0.82 1.03 0.29

**C#C[C@@H](CCF)N=O**

Energy above the relaxed shape: 6.83 eV

atom x y z Fx Fy Fz
C1 -2.69 0.35 -0.47 17.76 -4.16 -5.10
C2 -1.37 0.23 -0.63 -10.34 -0.47 1.85
C3 -0.11 -0.31 -0.89 2.14 2.75 4.95
C4 0.81 -0.48 0.58 5.92 7.88 -8.81
C5 1.08 0.82 1.21 -11.55 -11.75 14.11
F6 1.49 1.70 0.65 8.40 14.06 -11.20
N7 0.10 -1.62 -1.44 -3.30 -0.71 7.37
O8 0.43 -1.47 -2.49 3.58 -0.83 -10.70
H9 -3.46 0.64 -0.11 -9.76 3.72 4.28
H10 0.27 0.55 -1.41 1.47 -0.58 -1.15
H11 1.90 -0.70 0.26 -1.83 -0.65 -0.07
H12 0.37 -1.20 0.92 -4.52 -7.50 5.06
H13 0.01 1.29 1.71 1.61 -1.76 -0.69
H14 1.61 0.57 2.14 0.42 0.01 0.10